## Reaction enthalpies from bond strengths, computed (gas phase, 298.15 K, bond dissociation enthalpies in kJ/mol, machine-learned potential, ±1.9 kJ/mol)

O=C(CBr)CBr + water (O) → O=C(O)CBr + bromomethane (CBr): ΔH -32.5 kJ/mol
  broken: C-C in O=C(CBr)CBr 336.7, O-H in water (O) 496.4
  formed: C-O in O=C(O)CBr 444.7, C-H in bromomethane (CBr) 420.9

OC=CCC1CC1 + hydrogen sulfide (S) → SC=CCC1CC1 + water (O): ΔH -22.4 kJ/mol
  broken: C-O in OC=CCC1CC1 456.7, S-H in hydrogen sulfide (S) 380.5
  formed: C-S in SC=CCC1CC1 363.2, O-H in water (O) 496.4

NNc1nncs1 + hydrogen bromide (Br) → NBr + Nc1nncs1: ΔH -5.1 kJ/mol
  broken: N-N in NNc1nncs1 230.9, Br-H in hydrogen bromide (Br) 364.7
  formed: N-Br in NBr 217.8, N-H in Nc1nncs1 382.9